A distorted molecule: calculated positions (Å) and forces (eV/Å, ±0.009); atoms in the order of the SMILES, hydrogens last

CC(=O)O/N=C/C=C/CN

Energy above the relaxed shape: 3.12 eV

atom x y z Fx Fy Fz
C1 -2.78 -2.60 -0.71 -2.45 1.90 -0.81
C2 -3.41 -1.13 -1.18 12.36 -3.64 5.41
O3 -4.41 -1.05 -1.58 -12.24 1.77 -5.03
O4 -2.60 -0.01 -0.97 -0.04 -1.30 0.19
N5 -1.34 -0.46 -0.44 1.41 2.77 -0.26
C6 -0.61 0.64 -0.35 -1.43 -2.77 0.08
C7 0.77 0.53 0.18 -3.33 2.96 -0.37
C8 1.32 1.74 0.43 3.67 -1.29 -0.68
C9 2.89 1.67 0.96 -4.05 5.68 -0.49
N10 3.23 0.32 1.31 4.98 0.48 -1.09
H11 -3.62 -3.33 -0.93 1.12 0.90 0.36
H12 -2.60 -2.46 0.35 0.30 -0.51 -0.01
H13 -1.91 -2.80 -1.29 0.54 -0.25 0.04
H14 -1.21 1.53 -0.61 1.19 0.11 0.13
H15 1.01 -0.41 0.58 0.86 -0.70 0.19
H16 0.93 2.69 -0.04 0.37 -1.12 0.84
H17 3.45 2.38 0.10 -0.73 -2.25 2.17
H18 2.71 2.46 1.89 1.32 -2.30 -1.79
H19 4.23 0.49 1.79 -2.71 -0.92 -0.84
H20 3.60 -0.10 0.38 -1.12 0.51 1.94